# Computed dissociation curves (isolated molecules, molecules kept rigid in the shapes that they have in contact, zero with the same shapes far apart, from a machine-learned potential, ±0.4 kJ/mol)

## C[C@@H](O)C#N and benzonitrile, N#Cc1ccccc1, H···N

distance (Å): interaction energy (kJ/mol)
1.57: -21
1.77: -41
1.97: -45
2.17: -43
2.37: -38
2.67: -30
2.97: -23
3.47: -15
3.97: -10
4.97: -5
5.97: -3
7.97: -1

## methylamine, CN and chlorobenzene, Clc1ccccc1, C···Cl

3.42: -7
3.62: -13
3.82: -14
4.02: -13
4.22: -12
4.52: -9
4.82: -7
5.32: -4
5.82: -3
6.82: -1
7.82: 0
9.82: 0

## C=C/C=C/CF and acetaldehyde, CC=O, C···C

2.95: -8
3.15: -14
3.35: -16
3.55: -15
3.75: -13
4.05: -10
4.35: -8
4.85: -5
5.35: -3
6.35: -1
7.35: -1
9.35: 0

## C=C(C)[SiH2]OC and hydrogen bromide, Br, O···Br

2.85: -10
3.05: -24
3.25: -27
3.45: -25
3.65: -22
3.95: -16
4.25: -12
4.75: -7
5.25: -4
6.25: -2
7.25: -1
9.25: 0